Proton affinities, computed (isolated molecules, 298.15 K, ±2 kJ/mol)

**O=CC(C=CCF)c1ccco1**

| ion formed | atom | proton affinity (kJ/mol) |
| --- | --- | --- |
| [OH+]=CC(C=CCF)c1ccco1 | O | 826.1 |

**O=CC(C=CCl)CCO**

| ion formed | atom | proton affinity (kJ/mol) |
| --- | --- | --- |
| OCCC(C=[OH+])C=CCl | O | 856.2 |